Bonds broken and formed (calculated, gas phase, 298.15 K, bond dissociation enthalpies in kJ/mol, from a machine-learned potential, ±2 kJ/mol)

C=CCCOS(=O)(=O)c1ccccc1 + S → C=CCS + COS(=O)(=O)c1ccccc1: ΔH 28.5 kJ/mol
  broken: C-C in C=CCCOS(=O)(=O)c1ccccc1 321.2, S-H in S 380.5
  formed: C-S in C=CCS 252.7, C-H in COS(=O)(=O)c1ccccc1 420.5

C#CC(C)CCC(C)(C)C + C → CC(C)CCC(C)(C)C + C#C: ΔH 31.7 kJ/mol
  broken: C-C in C#CC(C)CCC(C)(C)C 518.9, C-H in C 438.0
  formed: C-C in CC(C)CCC(C)(C)C 368.0, C-H in C#C 557.2